Reaction energies, computed (isolated molecules, 298.15 K, ±3 kJ/mol)

reaction	heat of reaction (kJ/mol)	Gibbs energy of reaction (kJ/mol)
O=CCNC(=O)CN[N+](=O)[O-] + hydrogen cyanide, C#N → N#CC(O)CNC(=O)CN[N+](=O)[O-]	-57	-6
O=CCNC(=O)CN[N+](=O)[O-] + methane, C → formaldehyde, C=O + CCNC(=O)CN[N+](=O)[O-]	44	38
O=CCNC(=O)CN[N+](=O)[O-] + methane, C → CCN[N+](=O)[O-] + O=CCNC=O	32	22
O=CCNC(=O)CN[N+](=O)[O-] + methanol, CO → COC(O)CNC(=O)CN[N+](=O)[O-]	-54	2